Computed proton affinities (isolated molecules, 298.15 K, from a machine-learned potential, ±3 kJ/mol)

**CSSCc1ccc(N)cc1**

ion formed: atom, proton affinity (kJ/mol)
CSSCc1ccc([NH3+])cc1: N, 881
C[SH+]SCc1ccc(N)cc1: S, 844
CS[SH+]Cc1ccc(N)cc1: S, 843

**C1CC2CCSCC2C1**

C1CC2CC[SH+]CC2C1: S, 866

**C#CCCc1cc(C(=O)Nc2nnon2)c(Br)cc1SC**

C#CCCc1cc(C(=[OH+])Nc2nnon2)c(Br)cc1SC: O, 888
C#CCCc1cc(C(=O)Nc2nno[nH+]2)c(Br)cc1SC: N, 857
C#CCCc1cc(C(=O)Nc2non[nH+]2)c(Br)cc1SC: N, 847
C#CCCc1cc(C(=O)Nc2nnon2)c(Br)cc1[SH+]C: S, 833
C#CCCc1cc(C(=O)Nc2n[nH+]on2)c(Br)cc1SC: N, 748

**CN(C)c1cncc(C(=O)Nc2cncnc2)c1**

CN(C)c1c[nH+]cc(C(=O)Nc2cncnc2)c1: N, 943
CN(C)c1cncc(C(=O)Nc2cnc[nH+]c2)c1: N, 928
C[NH+](C)c1cncc(C(=O)Nc2cncnc2)c1: N, 897
CN(C)c1cncc(C(=[OH+])Nc2cncnc2)c1: O, 874

**C=C(COC=Cc1ccc(F)cc1)C1CCC1**

C=C(C[OH+]C=Cc1ccc(F)cc1)C1CCC1: O, 812

**CCOc1nc2nsnc2c(N)c1C(=O)Nc1nnon1**

CCOc1[nH+]c2nsnc2c(N)c1C(=O)Nc1nnon1: N, 909
CCOc1nc2nsnc2c(N)c1C(=[OH+])Nc1nnon1: O, 881
CCOc1nc2[nH+]snc2c(N)c1C(=O)Nc1nnon1: N, 870
CCOc1nc2nsnc2c(N)c1C(=O)Nc1nno[nH+]1: N, 852
CCOc1nc2nsnc2c([NH3+])c1C(=O)Nc1nnon1: N, 842
CCOc1nc2nsnc2c(N)c1C(=O)Nc1non[nH+]1: N, 838
CCOc1nc2ns[nH+]c2c(N)c1C(=O)Nc1nnon1: N, 818
CCOc1nc2nsnc2c(N)c1C(=O)Nc1n[nH+]on1: N, 751

**NN(C(F)F)C(Nc1ccsn1)C1CC1CO**

NN(C(F)F)C(Nc1ccs[nH+]1)C1CC1CO: N, 966
[NH3+]N(C(F)F)C(Nc1ccsn1)C1CC1CO: N, 964
NN(C(F)F)C([NH2+]c1ccsn1)C1CC1CO: N, 949
N[NH+](C(F)F)C(Nc1ccsn1)C1CC1CO: N, 940

**C#CCC([SiH3])=NO**

C#CCC([SiH3])=[NH+]O: N, 863

**O=[N+]([O-])c1c[nH]c(F)n1**

O=[N+]([O-])c1c[nH]c(F)[nH+]1: N, 836

**CC(=O)C=CC(C=O)C1CO1**

CC(=[OH+])C=CC(C=O)C1CO1: O, 886
CC(=O)C=CC(C=O)C1C[OH+]1: O, 833

**Cc1ccc(-c2cccc(P(C)(C)=O)c2)cc1**

Cc1ccc(-c2cccc(P(C)(C)=[OH+])c2)cc1: O, 944